Bonds broken and formed, computed (gas phase, 298.15 K, bond dissociation enthalpies in kJ/mol, ±1.9 kJ/mol):

N#Cc1ncn[nH]1 + C → Cc1ncn[nH]1 + C#N
Broken: C-C in N#Cc1ncn[nH]1 558, C-H in C 438
Formed: C-C in Cc1ncn[nH]1 469, C-H in C#N 528
ΔH = 996 - 997 = -1 kJ/mol